Relaxed molecules: computed positions (Å); atoms in the order of the SMILES, hydrogens last

O=C(O)/C=C/[C@H](O)c1ccc(Cl)cc1:

Bonds of each atom but hydrogen, with their lengths:
O1: C2 1.21
C2: O1 1.21, O3 1.35, C4 1.48
O3: C2 1.35, H15 0.97
C4: C2 1.48, C5 1.33, H16 1.08
C5: C4 1.33, C6 1.49, H17 1.08
C6: C5 1.49, O7 1.42, C8 1.51, H18 1.09
O7: C6 1.42, H19 0.96
C8: C6 1.51, C9 1.38, C14 1.40
C9: C8 1.38, C10 1.39, H20 1.08
C10: C9 1.39, C11 1.38, H21 1.09
C11: C10 1.38, Cl12 1.73, C13 1.39
Cl12: C11 1.73
C13: C11 1.39, C14 1.39, H22 1.08
C14: C8 1.40, C13 1.39, H23 1.08

Angles: O1–C2–O3 123°, O1–C2–C4 126°, O3–C2–C4 111°, C2–C4–C5 120°, C4–C5–C6 125°, C5–C6–O7 108°, C5–C6–C8 111°, O7–C6–C8 112°, C6–C8–C9 121°, C6–C8–C14 120°, C9–C8–C14 119°, C8–C9–C10 121°, C9–C10–C11 119°, C10–C11–Cl12 120°, C10–C11–C13 121°, Cl12–C11–C13 119°, C11–C13–C14 119°, C8–C14–C13 120°

23
O=C(O)/C=C/[C@H](O)c1ccc(Cl)cc1
O 1.49 2.44 -2.88
C 0.39 2.72 -2.47
O -0.16 3.94 -2.62
C -0.52 1.80 -1.75
C -0.14 0.55 -1.51
C -0.96 -0.47 -0.79
O -2.22 0.11 -0.48
C -0.24 -0.95 0.45
C 0.22 -2.25 0.55
C 0.88 -2.69 1.69
C 1.07 -1.81 2.74
Cl 1.88 -2.35 4.17
C 0.61 -0.50 2.67
C -0.04 -0.07 1.52
H 0.50 4.47 -3.10
H -1.49 2.18 -1.45
H 0.84 0.23 -1.84
H -1.09 -1.32 -1.46
H -2.70 -0.50 0.08
H 0.07 -2.94 -0.27
H 1.25 -3.71 1.77
H 0.76 0.17 3.50
H -0.40 0.95 1.45

C=CCC[C@H](O)[C@H](O)Cc1ccccc1:

Bonds of each atom but hydrogen, with their lengths:
C1: C2 1.34, H16 1.08, H17 1.08
C2: C1 1.34, C3 1.49, H18 1.09
C3: C2 1.49, C4 1.54, H19 1.09, H20 1.10
C4: C3 1.54, C5 1.53, H21 1.08, H22 1.09
C5: C4 1.53, O6 1.42, C7 1.52, H23 1.10
O6: C5 1.42, H24 0.96
C7: C5 1.52, O8 1.41, C9 1.53, H25 1.10
O8: C7 1.41, H26 0.96
C9: C7 1.53, C10 1.50, H27 1.09, H28 1.08
C10: C9 1.50, C11 1.39, C15 1.40
C11: C10 1.39, C12 1.38, H29 1.09
C12: C11 1.38, C13 1.39, H30 1.08
C13: C12 1.39, C14 1.39, H31 1.07
C14: C13 1.39, C15 1.39, H32 1.08
C15: C10 1.40, C14 1.39, H33 1.07

Angles: C1–C2–C3 125°, C2–C3–C4 114°, C3–C4–C5 113°, C4–C5–O6 112°, C4–C5–C7 114°, O6–C5–C7 104°, C5–C7–O8 111°, C5–C7–C9 115°, O8–C7–C9 107°, C7–C9–C10 113°, C9–C10–C11 121°, C9–C10–C15 121°, C11–C10–C15 118°, C10–C11–C12 121°, C11–C12–C13 120°, C12–C13–C14 119°, C13–C14–C15 120°, C10–C15–C14 120°

33
C=CCC[C@H](O)[C@H](O)Cc1ccccc1
C -3.10 -2.87 -0.85
C -3.10 -1.98 0.15
C -2.62 -0.57 0.03
C -1.47 -0.21 0.99
C -0.16 -0.92 0.66
O -0.23 -2.32 0.90
C 1.01 -0.47 1.52
O 0.77 -0.76 2.88
C 1.34 1.02 1.43
C 1.66 1.46 0.03
C 2.79 0.99 -0.63
C 3.07 1.36 -1.93
C 2.22 2.23 -2.61
C 1.09 2.72 -1.96
C 0.81 2.34 -0.65
H -2.72 -2.61 -1.83
H -3.47 -3.88 -0.71
H -3.49 -2.28 1.12
H -3.45 0.10 0.24
H -2.30 -0.38 -1.00
H -1.31 0.86 0.93
H -1.75 -0.44 2.02
H 0.09 -0.73 -0.39
H -1.00 -2.68 0.45
H 1.88 -1.04 1.17
H 0.48 -1.68 2.90
H 2.20 1.19 2.08
H 0.52 1.60 1.84
H 3.46 0.31 -0.11
H 3.96 0.98 -2.42
H 2.44 2.52 -3.62
H 0.43 3.40 -2.48
H -0.06 2.73 -0.16

CC#CC[C@H](C)OC(=O)CC(C)=O:

Bonds of each atom but hydrogen, with their lengths:
C1: C2 1.45, H14 1.09, H15 1.09, H16 1.09
C2: C1 1.45, C3 1.21
C3: C2 1.21, C4 1.47
C4: C3 1.47, C5 1.53, H17 1.09, H18 1.09
C5: C4 1.53, C6 1.51, O7 1.44, H19 1.10
C6: C5 1.51, H20 1.09, H21 1.09, H22 1.08
O7: C5 1.44, C8 1.34
C8: O7 1.34, O9 1.21, C10 1.50
O9: C8 1.21
C10: C8 1.50, C11 1.52, H23 1.09, H24 1.09
C11: C10 1.52, C12 1.51, O13 1.21
C12: C11 1.51, H25 1.08, H26 1.08, H27 1.09
O13: C11 1.21

Angles: C1–C2–C3 180°, C2–C3–C4 178°, C3–C4–C5 112°, C4–C5–C6 113°, C4–C5–O7 110°, C6–C5–O7 106°, C5–O7–C8 117°, O7–C8–O9 125°, O7–C8–C10 111°, O9–C8–C10 125°, C8–C10–C11 113°, C10–C11–C12 117°, C10–C11–O13 121°, C12–C11–O13 123°

27
CC#CC[C@H](C)OC(=O)CC(C)=O
C -0.01 3.47 0.80
C 0.26 2.09 1.16
C 0.48 0.94 1.46
C 0.73 -0.47 1.77
C 1.48 -1.19 0.65
C 2.84 -0.60 0.36
O 0.74 -1.10 -0.58
C -0.34 -1.89 -0.69
O -0.70 -2.68 0.15
C -1.06 -1.62 -1.98
C -1.82 -0.30 -1.97
C -2.51 0.07 -0.68
O -1.87 0.39 -2.96
H -0.28 4.06 1.67
H 0.86 3.93 0.34
H -0.83 3.53 0.08
H -0.21 -0.99 1.95
H 1.33 -0.55 2.68
H 1.56 -2.25 0.92
H 2.73 0.44 0.06
H 3.46 -0.64 1.26
H 3.33 -1.15 -0.43
H -1.78 -2.42 -2.14
H -0.36 -1.59 -2.82
H -1.77 0.44 0.02
H -2.99 -0.79 -0.23
H -3.24 0.86 -0.88

Cc1ccc(/C=C\N(C)COC(F)(F)F)cc1:

Bonds of each atom but hydrogen, with their lengths:
C1: C2 1.50, H18 1.09, H19 1.09, H20 1.09
C2: C1 1.50, C3 1.39, C17 1.40
C3: C2 1.39, C4 1.39, H21 1.08
C4: C3 1.39, C5 1.39, H22 1.08
C5: C4 1.39, C6 1.48, C16 1.40
C6: C5 1.48, C7 1.33, H23 1.08
C7: C6 1.33, N8 1.41, H24 1.09
N8: C7 1.41, C9 1.46, C10 1.41
C9: N8 1.46, H25 1.08, H26 1.09, H27 1.10
C10: N8 1.41, O11 1.47, H28 1.09, H29 1.08
O11: C10 1.47, C12 1.33
C12: O11 1.33, F13 1.32, F14 1.34, F15 1.35
F13: C12 1.32
F14: C12 1.34
F15: C12 1.35
C16: C5 1.40, C17 1.38, H30 1.08
C17: C2 1.40, C16 1.38, H31 1.08

Angles: C1–C2–C3 122°, C1–C2–C17 121°, C3–C2–C17 118°, C2–C3–C4 121°, C3–C4–C5 121°, C4–C5–C6 123°, C4–C5–C16 118°, C6–C5–C16 119°, C5–C6–C7 130°, C6–C7–N8 127°, C7–N8–C9 117°, C7–N8–C10 115°, C9–N8–C10 114°, N8–C10–O11 109°, C10–O11–C12 115°, O11–C12–F13 109°, O11–C12–F14 113°, O11–C12–F15 112°, F13–C12–F14 108°, F13–C12–F15 108°, F14–C12–F15 106°, C5–C16–C17 121°, C2–C17–C16 121°

31
Cc1ccc(/C=C\N(C)COC(F)(F)F)cc1
C -3.47 3.71 -0.90
C -2.55 2.73 -0.24
C -2.38 1.44 -0.73
C -1.51 0.54 -0.12
C -0.79 0.90 1.01
C 0.11 -0.03 1.72
C 0.80 -1.07 1.25
N 0.92 -1.48 -0.09
C 1.39 -0.49 -1.05
C 1.49 -2.76 -0.27
O 2.92 -2.70 0.05
C 3.61 -3.79 -0.26
F 4.87 -3.63 0.11
F 3.60 -4.07 -1.57
F 3.14 -4.89 0.36
C -0.98 2.19 1.53
C -1.83 3.09 0.91
H -4.27 4.01 -0.23
H -2.94 4.61 -1.20
H -3.92 3.28 -1.79
H -2.93 1.13 -1.61
H -1.41 -0.46 -0.52
H 0.22 0.15 2.78
H 1.35 -1.68 1.96
H 0.79 0.41 -0.99
H 1.30 -0.90 -2.06
H 2.44 -0.23 -0.87
H 1.03 -3.48 0.41
H 1.39 -3.08 -1.30
H -0.44 2.49 2.42
H -1.96 4.08 1.32

COC[C@H]1C[C@@H]1/C=C\c1cccs1:

Bonds of each atom but hydrogen, with their lengths:
C1: O2 1.41, H14 1.10, H15 1.09, H16 1.09
O2: C1 1.41, C3 1.41
C3: O2 1.41, C4 1.49, H17 1.10, H18 1.09
C4: C3 1.49, C5 1.49, C6 1.51, H19 1.09
C5: C4 1.49, C6 1.50, H20 1.09, H21 1.08
C6: C4 1.51, C5 1.50, C7 1.47, H22 1.08
C7: C6 1.47, C8 1.35, H23 1.08
C8: C7 1.35, C9 1.46, H24 1.08
C9: C8 1.46, C10 1.38, S13 1.73
C10: C9 1.38, C11 1.42, H25 1.08
C11: C10 1.42, C12 1.36, H26 1.08
C12: C11 1.36, S13 1.71, H27 1.07
S13: C9 1.73, C12 1.71

Angles: C1–O2–C3 111°, O2–C3–C4 109°, C3–C4–C5 119°, C3–C4–C6 118°, C5–C4–C6 60°, C4–C5–C6 61°, C4–C6–C5 59°, C4–C6–C7 120°, C5–C6–C7 119°, C6–C7–C8 126°, C7–C8–C9 126°, C8–C9–C10 130°, C8–C9–S13 120°, C10–C9–S13 110°, C9–C10–C11 113°, C10–C11–C12 113°, C11–C12–S13 111°, C9–S13–C12 93°

27
COC[C@H]1C[C@@H]1/C=C\c1cccs1
C -1.90 1.13 2.49
O -1.04 0.20 1.88
C -1.77 -0.84 1.26
C -0.81 -1.79 0.62
C -1.22 -2.51 -0.62
C -0.21 -1.40 -0.71
C 1.19 -1.73 -1.01
C 2.16 -0.84 -1.30
C 2.01 0.61 -1.30
C 1.21 1.42 -0.52
C 1.39 2.80 -0.80
C 2.32 3.03 -1.77
S 2.99 1.57 -2.35
H -2.51 0.66 3.27
H -2.57 1.59 1.76
H -1.28 1.90 2.94
H -2.39 -1.35 2.01
H -2.44 -0.43 0.50
H -0.15 -2.32 1.30
H -2.22 -2.32 -1.01
H -0.87 -3.52 -0.76
H -0.57 -0.46 -1.10
H 1.46 -2.78 -1.00
H 3.14 -1.22 -1.56
H 0.56 1.04 0.25
H 0.86 3.59 -0.29
H 2.65 3.97 -2.17

N#CC/C=C/CO:

Bonds of each atom but hydrogen, with their lengths:
N1: C2 1.15
C2: N1 1.15, C3 1.47
C3: C2 1.47, C4 1.50, H8 1.09, H9 1.09
C4: C3 1.50, C5 1.33, H10 1.08
C5: C4 1.33, C6 1.49, H11 1.08
C6: C5 1.49, O7 1.42, H12 1.10, H13 1.09
O7: C6 1.42, H14 0.95

Angles: N1–C2–C3 179°, C2–C3–C4 113°, C3–C4–C5 125°, C4–C5–C6 123°, C5–C6–O7 110°

14
N#CC/C=C/CO
N -2.71 -1.61 1.33
C -2.12 -0.62 1.34
C -1.35 0.63 1.33
C -0.17 0.59 0.40
C 0.17 -0.46 -0.35
C 1.35 -0.47 -1.26
O 2.03 0.77 -1.20
H -2.02 1.44 1.06
H -1.02 0.83 2.35
H 0.43 1.49 0.37
H -0.41 -1.37 -0.32
H 2.02 -1.29 -0.98
H 1.01 -0.67 -2.28
H 2.77 0.74 -1.80